Calculated isomers of C13H22O (isolated molecules, 298.15 K, from a machine-learned potential, ±1 kJ/mol):

isomer: ΔH relative to the lowest isomer listed (kJ/mol)
C1CC[C@]23CCCO[C@H]2CCC[C@@H]3C1: 0
C1CC[C@]23CCCO[C@@H]2CCC[C@@H]3C1: 1
C1CC[C@]23CCCO[C@H]2CCC[C@H]3C1: 6
C1CC[C@]23CCCO[C@@H]2CCC[C@H]3C1: 53